## Computed heats of reaction (isolated molecules, 298.15 K, ±0.7 kcal/mol)

reaction: type | ΔH (kcal/mol) | ΔG (kcal/mol)
CS(=O)(=O)N1CCC(C(=O)O)C1 + CO ⇌ COC(=O)C1CCN(S(C)(=O)=O)C1 + O: esterification with methanol | -3.5 | -2.6
CS(=O)(=O)N1CCC(C(=O)O)C1 + ClCl ⇌ CS(=O)(=O)N1CCC(C(=O)O)C1Cl + Cl: chlorination of a saturated carbon | -31.8 | -31.4
CS(=O)(=O)N1CCC(C(=O)O)C1 + C ⇌ CC1CCN(S(C)(=O)=O)C1 + O=CO: exchange of groups with methane | 9.4 | 7.1
CS(=O)(=O)N1CCC(C(=O)O)C1 ⇌ CS(=O)(=O)N1CCCC1 + O=C=O: loss of carbon dioxide | -4.9 | -16.1
CS(=O)(=O)N1CCC(C(=O)O)C1 + CN ⇌ CNC(=O)C1CCN(S(C)(=O)=O)C1 + O: condensation of the acid with methylamine | -7.5 | -7.0
CS(=O)(=O)N1CCC(C(=O)O)C1 + ClCl ⇌ CS(=O)(=O)N1CC(Cl)C(C(=O)O)C1 + Cl: chlorination of a saturated carbon | -28.1 | -27.6
CS(=O)(=O)N1CCC(C(N)=O)C1 + C ⇌ CC1CCN(S(C)(=O)=O)C1 + NC=O: exchange of groups with methane | 9.2 | 6.9
CS(=O)(=O)N1CCC(C(N)=O)C1 + ClCl ⇌ CS(=O)(=O)N1CC(Cl)C(C(N)=O)C1 + Cl: chlorination of a saturated carbon | -28.3 | -27.4
CS(=O)(=O)N1CCC(C(N)=O)C1 + ClCl ⇌ CS(=O)(=O)N1CCC(C(N)=O)C1Cl + Cl: chlorination of a saturated carbon | -30.7 | -29.9
CS(=O)(=O)N1CCC(C(N)=O)C1 + O ⇌ CS(=O)(=O)N1CCC(C(=O)O)C1 + N: hydrolysis of the C(=O)-N bond | 1.5 | 2.0
CS(=O)(=O)N1CCC(C2CC2)C1 + ClCl ⇌ O=S(=O)(CCl)N1CCC(C2CC2)C1 + Cl: chlorination of a saturated carbon | -23.8 | -22.8
CS(=O)(=O)N1CCC(C2CC2)C1 + [H][H] ⇌ CCCC1CCN(S(C)(=O)=O)C1: opening of the three-membered ring with hydrogen | -36.0 | -28.1
CS(=O)(=O)N1CCC(C2CC2)C1 + [H][H] ⇌ CC(C)C1CCN(S(C)(=O)=O)C1: opening of the three-membered ring with hydrogen | -37.6 | -29.3
CS(=O)(=O)N1CCC(C2CC2)C1 + ClCl ⇌ CS(=O)(=O)N1CC(C2CC2)CC1Cl + Cl: chlorination of a saturated carbon | -34.5 | -33.8
CS(=O)(=O)N1CCC(CO)C1 + ClCl ⇌ CS(=O)(=O)N1CCC(C(O)Cl)C1 + Cl: chlorination of a saturated carbon | -34.1 | -33.2
CS(=O)(=O)N1CCC(CO)C1 + C ⇌ CC1CCN(S(C)(=O)=O)C1 + CO: exchange of groups with methane | 5.4 | 3.1
CS(=O)(=O)N1CCC(CO)C1 ⇌ C=C1CCN(S(C)(=O)=O)C1 + O: loss of water | 8.1 | -3.5
CS(=O)(=O)N1CCC(CO)C1 ⇌ CS(=O)(=O)N1CCC(C=O)C1 + [H][H]: loss of hydrogen from the alcohol | 16.5 | 7.6
CS(=O)(=O)N1CCC(CO)C1 + ClCl ⇌ CS(=O)(=O)N1CC(CO)CC1Cl + Cl: chlorination of a saturated carbon | -34.2 | -34.1
CS(=O)(=O)N1CCC(F)C1 + ClCl ⇌ CS(=O)(=O)N1CC(F)CC1Cl + Cl: chlorination of a saturated carbon | -31.1 | -30.8
CS(=O)(=O)N1CCC(F)C1 + ClCl ⇌ CS(=O)(=O)N1CC(F)C(Cl)C1 + Cl: chlorination of a saturated carbon | -27.7 | -27.0
CS(=O)(=O)N1CCC(S)C1 + ClCl ⇌ O=S(=O)(CCl)N1CCC(S)C1 + Cl: chlorination of a saturated carbon | -23.0 | -22.5
CS(=O)(=O)N1CCC(S)C1 + ClCl ⇌ CS(=O)(=O)N1CCC(S)(Cl)C1 + Cl: chlorination of a saturated carbon | -28.6 | -27.8
CS(=O)(=O)N1CCC([N+](=O)[O-])C1 + ClCl ⇌ O=[N+]([O-])C1CCN(S(=O)(=O)CCl)C1 + Cl: chlorination of a saturated carbon | -24.4 | -23.4
CS(=O)(=O)N1CCC([N+](=O)[O-])C1 + ClCl ⇌ CS(=O)(=O)N1CCC([N+](=O)[O-])C1Cl + Cl: chlorination of a saturated carbon | -30.7 | -30.2
CS(=O)(=O)N1CCC([N+](=O)[O-])C1 + 3 [H][H] ⇌ CS(=O)(=O)N1CCC(N)C1 + 2 O: reduction of the nitro group with hydrogen | -105.4 | -101.8
CS(=O)(=O)N1CCC(c2ccccc2)C1 + ClCl ⇌ O=S(=O)(CCl)N1CCC(c2ccccc2)C1 + Cl: chlorination of a saturated carbon | -24.1 | -23.6
CS(=O)(=O)N1CCC(c2ccccc2)C1 + ClCl ⇌ CS(=O)(=O)N1CC(c2ccccc2)CC1Cl + Cl: chlorination of a saturated carbon | -34.4 | -34.5
CS(=O)(=O)N1CCC(c2ccccc2)C1 + O[N+](=O)[O-] ⇌ CS(=O)(=O)N1CCC(c2ccccc2[N+](=O)[O-])C1 + O: nitration of the aromatic ring with nitric acid | -27.5 | -26.1
CS(=O)(=O)N1CCC(c2ccccc2)C1 + O[N+](=O)[O-] ⇌ CS(=O)(=O)N1CCC(c2ccc([N+](=O)[O-])cc2)C1 + O: nitration of the aromatic ring with nitric acid | -30.0 | -29.1
CS(=O)(=O)N1CCC(c2ccccc2)C1 + ClCl ⇌ CS(=O)(=O)N1CCC(c2ccc(Cl)cc2)C1 + Cl: chlorination of the aromatic ring | -29.3 | -29.0
CS(=O)(=O)N1CCC(c2ccccc2)C1 + ClCl ⇌ CS(=O)(=O)N1CCC(c2ccccc2Cl)C1 + Cl: chlorination of the aromatic ring | -29.4 | -28.6